Isomers (computed, isolated molecules, 298.15 K, ±0.013 eV)

C7H12OS

isomer	relative enthalpy (eV)
C=C(C)[C@H](CS)CC=O	0.000
C=C(C)CSC[C@H]1CO1	0.938
CC#CC[C@H](CO)SC	0.939
C#CC[C@H](CO)CSC	1.127
C#CCCSCCOC	1.657

C6H14BrN

isomer	relative enthalpy (eV)
CC(C)(C)[C@H](Br)CN	0.000
NCCCCCCBr	0.246
C[C@H](CCBr)N(C)C	0.615
CN(C)CCCCBr	0.644

C10H14N4

isomer	relative enthalpy (eV)
NC[C@]12CCC[C@H]1c1nccnc1N2	0.000
NC[C@]12CCC[C@@H]1c1nccnc1N2	0.715

C12H11NO2

isomer	relative enthalpy (eV)
C#C/C=N\C(=O)Cc1ccc(OC)cc1	0.000
C#C/C=N/C(=O)Cc1ccc(OC)cc1	0.014